Isomers, computed (isolated molecules, 298.15 K)

C6H11NO3S (±0.2 kcal/mol)

isomer,ΔH relative to the lowest isomer listed (kcal/mol)
CS(=O)(=O)[C@@H]1CC[C@H](N)C1=O,0.6
CS(=O)(=O)[C@@H]1CC[C@@H](N)C1=O,0.0

C18H25N3O3 (±0.3 kcal/mol)

isomer,ΔH relative to the lowest isomer listed (kcal/mol)
NC(=O)N1C[C@@H]2O[C@@H](COc3cccc4c3CCCCCC4)N[C@H]21,42.1
NC(=O)N1C[C@@H]2O[C@H](COc3cccc4c3CCCCCC4)N[C@@H]21,0.1
NC(=O)N1C[C@@H]2O[C@@H](COc3cccc4c3CCCCCC4)N[C@@H]21,0.0

C10H21NS2 (±0.2 kcal/mol)

isomer,ΔH relative to the lowest isomer listed (kcal/mol)
CS[C@@H]1CCC[C@@H](C(C)C)NCS1,1.7
CS[C@@H]1CCC[C@H](C(C)C)NCS1,0.0

C9H13F3O (±0.2 kcal/mol)

isomer,ΔH relative to the lowest isomer listed (kcal/mol)
C=C[C@H]1CC[C@@H](OC(F)(F)F)CC1,0.7
C=C[C@H]1CC[C@H](OC(F)(F)F)CC1,0.0

C14H20N6O3 (±1 kcal/mol)

isomer,ΔH relative to the lowest isomer listed (kcal/mol)
C[C@@H]1CN(C(C)(C)CCc2ncc3n[nH]nc3c2[N+](=O)[O-])CO1,74.7
C[C@@]1(N(O)CO[C@]2(C#N)Cc3nnccc3O2)CCNCNC1,66.6
CCC(=O)c1cnnn1CNC(=O)[C@@]1(C#N)CCC[C@@H](NO)C1,20.1
Nc1nc(NC(=O)[C@@H]2CCCC[C@H]2NO)oc1Nc1ccc[nH]1,5.8
CO[C@@](C)(Nc1cnccn1)c1n[nH]cc1OCCNC(C)=O,0.0

C6H7NOS (±0.19 kcal/mol)

isomer,ΔH relative to the lowest isomer listed (kcal/mol)
Cc1sccc1/C=N\O,1.4
Cc1sccc1/C=N/O,0.0

C8H9N (±0.19 kcal/mol)

isomer,ΔH relative to the lowest isomer listed (kcal/mol)
C=C/C(=C/C#N)C1CC1,0.7
C=C/C(=C\C#N)C1CC1,0.0

C15H25NO (±0.3 kcal/mol)

isomer,ΔH relative to the lowest isomer listed (kcal/mol)
C[C@@H]1CCC[C@@H]2CCC[C@@]23CC[C@H](/C=N/O)[C@H]13,4.5
C[C@@H]1CCC[C@H]2CCC[C@@]23CC[C@@H](/C=N/O)[C@@H]13,4.4
C[C@@H]1CCC[C@H]2CCC[C@@]23CC[C@@H](/C=N\O)[C@@H]13,4.2
C[C@@H]1CCC[C@@H]2CCC[C@@]23CC[C@H](/C=N/O)[C@@H]13,0.0